A relaxed molecule: computed positions (Å); atoms in the order of the SMILES, hydrogens last

# COCCC(=O)SCOC(C)=O

Bonds of each atom but hydrogen, with their lengths:
C1: O2 1.410, H13 1.085, H14 1.094, H15 1.094
O2: C1 1.410, C3 1.409
C3: O2 1.409, C4 1.512, H16 1.095, H17 1.096
C4: C3 1.512, C5 1.514, H18 1.092, H19 1.089
C5: C4 1.514, O6 1.205, S7 1.780
O6: C5 1.205
S7: C5 1.780, C8 1.798
C8: S7 1.798, O9 1.421, H20 1.086, H21 1.085
O9: C8 1.421, C10 1.352
C10: O9 1.352, C11 1.496, O12 1.203
C11: C10 1.496, H22 1.084, H23 1.088, H24 1.088
O12: C10 1.203

Double bonds: C5=O6, C10=O12

Angles: C1–O2–C3 112°, O2–C3–C4 107°, C3–C4–C5 110°, C4–C5–O6 123°, C4–C5–S7 113°, O6–C5–S7 124°, C5–S7–C8 99°, S7–C8–O9 112°, C8–O9–C10 115°, O9–C10–C11 111°, O9–C10–O12 123°, C11–C10–O12 126°

atom x y z
C1 -3.008 -0.053 -1.897
O2 -1.757 0.543 -1.638
C3 -0.879 0.404 -2.731
C4 0.471 0.928 -2.297
C5 1.061 0.043 -1.220
O6 1.079 -1.160 -1.293
S7 1.749 0.964 0.139
C8 2.323 -0.411 1.145
O9 1.341 -0.852 2.073
C10 1.161 -0.038 3.138
C11 0.063 -0.546 4.018
O12 1.806 0.962 3.315
H13 -3.624 0.093 -1.016
H14 -2.899 -1.124 -2.090
H15 -3.495 0.412 -2.759
H16 -0.792 -0.649 -3.019
H17 -1.248 0.971 -3.593
H18 1.163 0.910 -3.141
H19 0.386 1.955 -1.944
H20 3.217 -0.081 1.666
H21 2.510 -1.252 0.486
H22 0.008 0.061 4.914
H23 -0.878 -0.492 3.474
H24 0.241 -1.589 4.271